Isomers of C8H16N2 (calculated, gas phase, 298.15 K, machine-learned potential, ±0.009 eV)

isomer: ΔH relative to the lowest isomer listed (eV)
C1CN[C@@H]2CCCN[C@@H]2C1: 0.204
C1CN[C@@H]2CCCN[C@H]2C1: 0.000